Distorted molecules, calculated positions (Å) and forces (eV/Å, ±0.009). Atoms in the order of the SMILES, hydrogens last

# COP(=O)(CCCCF)OC

Energy above the relaxed shape: 1.43 eV

atom,x (Å),y (Å),z (Å),Fx (eV/Å),Fy (eV/Å),Fz (eV/Å)
C1,0.45,-1.16,2.91,-0.67,-0.31,0.86
O2,0.01,-0.11,2.07,0.26,0.13,0.65
P3,0.69,-0.11,0.69,-1.05,-0.51,-4.96
O4,0.60,-1.38,-0.15,0.76,2.12,2.23
C5,-0.26,1.22,-0.18,0.82,0.55,5.15
C6,-1.71,0.95,-0.29,-1.42,4.04,-0.69
C7,-2.14,-0.18,-1.08,-1.02,-2.79,-0.59
C8,-1.57,-0.29,-2.42,4.98,3.43,-0.84
F9,-1.75,0.97,-3.16,-0.29,-1.12,0.82
O10,2.15,0.47,0.92,0.01,-0.49,-0.38
C11,3.17,0.14,-0.10,-1.85,-1.47,0.92
H12,0.26,-2.11,2.45,0.29,-0.30,-0.21
H13,1.46,-1.04,3.26,0.48,0.03,-0.29
H14,-0.18,-1.08,3.77,-0.42,-0.09,0.73
H15,0.21,1.44,-1.05,1.39,0.43,-3.06
H16,-0.11,2.18,0.47,-0.27,-1.46,-0.90
H17,-2.20,1.92,-0.74,0.87,-1.50,0.42
H18,-2.18,0.95,0.66,-0.18,-0.41,1.09
H19,-1.91,-1.12,-0.57,0.14,0.06,-0.12
H20,-3.20,-0.21,-1.22,-0.73,0.32,0.29
H21,-0.40,-0.39,-2.46,-2.10,0.09,0.60
H22,-1.88,-1.01,-3.07,-1.62,-2.18,-1.40
H23,3.07,0.79,-0.94,-0.38,0.10,-0.77
H24,3.05,-0.96,-0.30,0.44,1.36,-0.20
H25,4.06,0.39,0.39,1.54,-0.02,0.64

# CSNC(=O)NCC(=O)O

Energy above the relaxed shape: 7.36 eV

atom,x (Å),y (Å),z (Å),Fx (eV/Å),Fy (eV/Å),Fz (eV/Å)
C1,-2.86,0.17,0.44,-8.81,-5.81,-2.02
S2,-2.32,-0.57,-1.20,0.32,-0.62,2.18
N3,-0.97,-1.56,-0.62,-2.98,12.74,-5.39
C4,0.14,-0.90,-0.32,2.49,-6.04,1.94
O5,0.86,-1.85,0.22,2.34,3.57,0.62
N6,0.39,0.34,-0.63,10.40,-4.81,5.47
C7,1.89,0.79,-0.85,-8.84,6.45,7.72
C8,2.29,1.17,0.75,1.50,11.36,-8.68
O9,2.70,2.39,0.96,-1.95,-4.52,-0.29
O10,2.41,0.24,1.43,-0.34,-10.83,6.54
H11,-3.32,-0.67,1.27,1.73,1.42,-2.45
H12,-2.19,0.62,0.98,3.81,3.64,2.51
H13,-4.01,0.55,0.24,3.40,0.24,0.30
H14,-1.11,-2.37,-0.38,-1.51,-9.87,3.26
H15,-0.33,0.58,-1.03,-8.84,5.05,-6.29
H16,1.60,1.68,-1.28,1.25,1.93,-1.92
H17,2.45,0.09,-1.05,5.40,-6.81,-3.35
H18,1.98,-0.79,1.15,0.62,2.91,-0.16

# CO[C@H]1C=C(OC(F)(F)F)C1

Energy above the relaxed shape: 5.38 eV

atom,x (Å),y (Å),z (Å),Fx (eV/Å),Fy (eV/Å),Fz (eV/Å)
C1,0.22,2.41,-2.00,0.97,-4.05,1.77
O2,0.89,1.45,-1.04,1.15,6.94,-1.99
C3,0.18,0.40,-0.88,6.81,-5.14,-10.42
C4,0.82,-0.60,-0.05,4.46,-5.39,3.17
C5,-0.27,-0.81,0.70,-1.80,2.61,0.29
O6,-0.83,-1.29,1.89,2.54,-1.30,-1.20
C7,0.06,-2.25,2.48,-1.24,4.04,0.48
F8,0.49,-3.05,1.56,-0.22,-1.67,0.48
F9,1.19,-1.59,2.94,-1.87,-1.29,0.12
F10,-0.70,-2.73,3.49,2.07,-0.36,-1.33
C11,-0.89,0.25,-0.16,-15.78,1.08,6.66
H12,-0.73,2.63,-1.73,-3.01,0.05,1.10
H13,0.70,3.25,-1.94,3.07,4.52,0.87
H14,0.24,2.21,-3.02,0.24,-1.71,-1.64
H15,0.18,-0.10,-2.09,-0.92,0.73,2.72
H16,1.78,-1.25,0.09,-1.42,1.99,-0.96
H17,-2.17,-0.12,-0.66,3.78,0.92,0.95
H18,-1.30,1.23,0.41,1.18,-1.99,-1.07